Calculated geometry and vibrations (gas phase, Å, at the energy minimum):

C=C[C@H](C(N)=O)[S@](C)=O, C5H9NO2S

Vibrational wavenumbers, cm⁻¹: 63, 73, 88, 161, 193, 224, 241, 286, 323, 377, 388, 473, 516, 578, 634, 650, 701, 723, 810, 909, 950, 952, 958, 995, 1014, 1078, 1145, 1159, 1214, 1260, 1324, 1338, 1373, 1450, 1460, 1474, 1639, 1686, 1765, 3048, 3095, 3151, 3154, 3162, 3179, 3247, 3475, 3674
Zero-point energy: 88.4 kcal/mol
Entropy at 298.15 K (vibrations below 60 cm^-1 counted as 60): 419.3 J/(mol K)
Rotational constants (GHz): 1.575, 1.315, 0.976

18
C=C[C@H](C(N)=O)[S@](C)=O
C 1.4500 -1.0941 -2.2924
C 0.6916 -1.1149 -1.1982
C 0.3281 0.1223 -0.4377
C 0.8891 0.1256 0.9814
N 0.3752 -0.8249 1.7970
O 1.7524 0.9178 1.3060
S -1.5004 0.2682 -0.4625
C -1.6344 1.7215 0.5818
O -2.0360 -0.8792 0.3254
H 1.8468 -0.1681 -2.6860
H 1.6987 -2.0068 -2.8128
H 0.3087 -2.0496 -0.8085
H 0.7086 1.0120 -0.9391
H 0.6651 -0.7972 2.7589
H -0.5184 -1.2365 1.5549
H -1.1883 1.5238 1.5539
H -1.1397 2.5574 0.0901
H -2.6972 1.9226 0.6875

CC[C@H](NN)[C@@H](C)c1nnco1, C7H14N4O

Vibrational wavenumbers, cm⁻¹: 59, 64, 85, 127, 166, 194, 222, 244, 256, 282, 308, 323, 354, 409, 479, 549, 607, 645, 658, 752, 783, 808, 850, 863, 933, 967, 973, 978, 1004, 1014, 1028, 1065, 1110, 1129, 1136, 1153, 1170, 1235, 1253, 1272, 1308, 1331, 1344, 1356, 1358, 1388, 1397, 1424, 1424, 1488, 1503, 1510, 1512, 1517, 1538, 1562, 1598, 1674, 3041, 3044, 3048, 3055, 3061, 3089, 3116, 3120, 3126, 3130, 3299, 3451, 3495, 3573
Zero-point energy: 140.6 kcal/mol
Entropy at 298.15 K (vibrations below 60 cm^-1 counted as 60): 454.4 J/(mol K)
Rotational constants (GHz): 1.232, 0.799, 0.702

26
CC[C@H](NN)[C@@H](C)c1nnco1
C 1.3574 0.5600 1.6175
C 1.6634 -0.6503 0.7394
C 0.9286 -0.7192 -0.5972
N 1.4056 0.3538 -1.4560
N 0.7626 0.3000 -2.7364
C -0.6206 -0.8113 -0.4951
C -1.0749 -1.9727 0.3800
C -1.2480 0.4782 -0.0922
N -1.1494 1.6251 -0.6822
N -1.9085 2.5314 0.0710
C -2.3977 1.8436 1.0381
O -2.0376 0.5397 1.0137
H 2.0165 0.5656 2.4844
H 0.3339 0.5472 1.9916
H 1.5103 1.5009 1.0897
H 1.4576 -1.5620 1.3017
H 2.7281 -0.6624 0.5042
H 1.2225 -1.6502 -1.0877
H 1.1857 1.2433 -1.0222
H 1.4366 0.6233 -3.4155
H -0.0188 0.9497 -2.7450
H -0.9509 -0.9913 -1.5199
H -0.8372 -1.8053 1.4289
H -0.5737 -2.8843 0.0578
H -2.1490 -2.1295 0.3017
H -3.0425 2.1766 1.8298

OCCC(=S)Br, C3H5BrOS

Vibrational wavenumbers, cm⁻¹: 30, 107, 186, 257, 283, 340, 414, 481, 584, 832, 898, 955, 1075, 1106, 1199, 1210, 1273, 1346, 1389, 1423, 1468, 1516, 3038, 3060, 3120, 3130, 3824
Zero-point energy: 49.4 kcal/mol
Entropy at 298.15 K (vibrations below 60 cm^-1 counted as 60): 367.2 J/(mol K)
Rotational constants (GHz): 2.232, 1.298, 0.927

11
OCCC(=S)Br
O -0.8796 1.3457 0.9237
C -0.7619 -0.0543 0.8040
C -0.2913 -0.4899 -0.5875
C 1.1183 -0.0584 -0.8491
S 1.5890 1.1818 -1.7485
Br 2.3871 -1.1344 0.1147
H -0.0141 1.7431 0.8014
H -0.0986 -0.4687 1.5669
H -1.7601 -0.4536 0.9664
H -0.9351 -0.0347 -1.3375
H -0.3537 -1.5766 -0.6545